Calculated reaction enthalpies from bond strengths (isolated molecules, 298.15 K, bond dissociation enthalpies in kcal/mol, ±0.6 kcal/mol)

CC(=O)Oc1cncc(CN)c1 + CCl (chloromethane) → Cc1cncc(CN)c1 + CC(=O)OCl; broken C-O in CC(=O)Oc1cncc(CN)c1 99.2, C-Cl in CCl (chloromethane) 83.6; formed C-C in Cc1cncc(CN)c1 103.5, O-Cl in CC(=O)OCl 47.0; ΔH 182.8 - 150.5 = 32.3 kcal/mol

CC(=O)Oc1cncc(Cc2ccccc2)c1 + [H][H] (hydrogen) → c1ccccc1 (benzene) + CC(=O)Oc1cncc(C)c1; broken C-C in CC(=O)Oc1cncc(Cc2ccccc2)c1 91.2, H-H in [H][H] (hydrogen) 104.1; formed C-H in c1ccccc1 (benzene) 112.6, C-H in CC(=O)Oc1cncc(C)c1 90.1; ΔH 195.3 - 202.7 = -7.4 kcal/mol